**Isomers (computed, gas phase, 298.15 K)**

**C12H11NO2 (±1 kJ/mol)**

| isomer | ΔH relative to the lowest isomer listed (kJ/mol) |
| --- | --- |
| N#CC/C=C/[C@@H](C=O)Oc1ccccc1 | 0 |
| N#CC/C=C\[C@@H](C=O)Oc1ccccc1 | 5 |

**C6H10F3NO2 (±2 kJ/mol)**

| isomer | ΔH relative to the lowest isomer listed (kJ/mol) |
| --- | --- |
| C[C@@H]1OCNC[C@H]1OC(F)(F)F | 0 |
| C=C(C)[C@@](N)(O)COC(F)(F)F | 10 |
| FC(F)(F)O[C@@H]1CNCCCO1 | 26 |
| CO[C@@H]1NCC[C@H]1OC(F)(F)F | 27 |
| OCN1CCO[C@@H](C(F)(F)F)C1 | 44 |
| CN(C)/C=C(\O)COC(F)(F)F | 74 |

**C9H12O3 (±2 kJ/mol)**

| isomer | ΔH relative to the lowest isomer listed (kJ/mol) |
| --- | --- |
| C=C[C@@H]1CCC(=O)[C@H](C(=O)O)C1 | 0 |
| CC(=O)[C@@H]1C[C@H](C=O)CCC1=O | 26 |